Calculated conformers of O[C@H]1Cc2nn[nH]c21 (isolated molecules, atoms numbered as in the SMILES, hydrogens last, machine-learned potential, ±0.1 kcal/mol)

| conformer | shape | relative energy (kcal/mol) |
| --- | --- | --- |
| 1 | H9-O1-C2-C3 -53° | 0.00 |
| 2 | H9-O1-C2-C3 85° | 1.38 |
| 3 | H9-O1-C2-C3 174° | 1.60 |